Reaction enthalpies from bond strengths (computed, gas phase, 298.15 K, bond dissociation enthalpies in kcal/mol, from a machine-learned potential, ±0.6 kcal/mol):

O=[N+]([O-])Cc1ccc(C(F)(F)F)cc1 + OO -> Oc1ccc(C(F)(F)F)cc1 + O=[N+]([O-])CO; broken C-C in O=[N+]([O-])Cc1ccc(C(F)(F)F)cc1 101.9, O-O in OO 50.1; formed C-O in Oc1ccc(C(F)(F)F)cc1 112.3, C-O in O=[N+]([O-])CO 96.5; ΔH 152.0 - 208.8 = -56.8 kcal/mol